Conformers, computed (isolated molecules, atoms numbered as in the SMILES, hydrogens last, from a machine-learned potential, ±0.004 eV)

CC(C)/C=C/C=C/c1ccc(N)cc1:

| conformer | shape | energy above the lowest (eV) |
| --- | --- | --- |
| 1 | C1-C2-C4-C5 119°; C4-C5-C6-C7 -180°; C6-C7-C8-C9 -3°; C10-C11-N12-H28 157° | 0.000 |
| 2 | C1-C2-C4-C5 122°; C4-C5-C6-C7 -179°; C6-C7-C8-C9 11°; C10-C11-N12-H28 157° | 0.002 |
| 3 | C1-C2-C4-C5 2°; C4-C5-C6-C7 -180°; C6-C7-C8-C9 -3°; C10-C11-N12-H28 27° | 0.013 |
| 4 | C1-C2-C4-C5 117°; C4-C5-C6-C7 32°; C6-C7-C8-C9 -169°; C10-C11-N12-H28 27° | 0.137 |

CC(C)/C=C/C=C\c1ccc(N)cc1:

| conformer | shape | energy above the lowest (eV) |
| --- | --- | --- |
| 1 | C1-C2-C4-C5 116°; C4-C5-C6-C7 -177°; C6-C7-C8-C9 39°; C10-C11-N12-H28 -28° | 0.000 |
| 2 | C1-C2-C4-C5 -123°; C4-C5-C6-C7 -175°; C6-C7-C8-C9 39°; C10-C11-N12-H28 157° | 0.005 |
| 3 | C1-C2-C4-C5 -126°; C4-C5-C6-C7 -176°; C6-C7-C8-C9 -143°; C10-C11-N12-H28 -26° | 0.006 |
| 4 | C1-C2-C4-C5 -3°; C4-C5-C6-C7 -176°; C6-C7-C8-C9 -144°; C10-C11-N12-H28 27° | 0.007 |

CC(C)/C=C\C=C\c1ccc(N)cc1:

| conformer | shape | energy above the lowest (eV) |
| --- | --- | --- |
| 1 | C1-C2-C4-C5 -122°; C4-C5-C6-C7 -179°; C6-C7-C8-C9 -175°; C10-C11-N12-H28 -26° | 0.000 |
| 2 | C1-C2-C4-C5 64°; C4-C5-C6-C7 179°; C6-C7-C8-C9 180°; C10-C11-N12-H28 -156° | 0.122 |
| 3 | C1-C2-C4-C5 -107°; C4-C5-C6-C7 39°; C6-C7-C8-C9 11°; C10-C11-N12-H28 -27° | 0.136 |